## Geometry and vibrations of CC(=O)N[C@H]1CCCC[C@@H]1C(C)(C)C, C12H23NO, calculated (isolated molecules, Å, at the energy minimum)

37
CC(=O)N[C@H]1CCCC[C@@H]1C(C)(C)C C12H23NO
C 3.31 -0.59 -2.29
C 2.64 -0.18 -1.00
O 3.24 -0.16 0.06
N 1.33 0.15 -1.11
C 0.57 0.73 -0.01
C 0.58 2.25 -0.15
C -0.13 2.93 1.00
C -1.55 2.40 1.11
C -1.57 0.88 1.25
C -0.86 0.16 0.10
C -0.93 -1.40 0.24
C 0.13 -1.93 1.21
C -0.75 -2.09 -1.12
C -2.31 -1.82 0.75
H 3.90 0.25 -2.66
H 2.60 -0.89 -3.06
H 3.99 -1.41 -2.08
H 0.93 0.19 -2.03
H 1.13 0.47 0.89
H 0.09 2.52 -1.09
H 1.62 2.58 -0.22
H -0.13 4.01 0.87
H 0.40 2.72 1.93
H -2.08 2.85 1.95
H -2.11 2.68 0.20
H -1.09 0.61 2.20
H -2.60 0.55 1.31
H -1.39 0.42 -0.83
H 0.04 -1.45 2.19
H -0.01 -3.00 1.35
H 1.14 -1.76 0.85
H 0.25 -1.95 -1.52
H -1.47 -1.71 -1.85
H -0.91 -3.16 -1.01
H -2.48 -1.53 1.78
H -3.11 -1.40 0.13
H -2.39 -2.91 0.70

Vibrational wavenumbers, cm⁻¹: 29, 57, 59, 70, 87, 124, 193, 210, 237, 265, 274, 295, 310, 334, 344, 353, 394, 399, 435, 451, 471, 476, 502, 540, 559, 619, 656, 760, 811, 861, 872, 910, 935, 946, 950, 957, 959, 974, 1003, 1023, 1037, 1047, 1058, 1075, 1091, 1122, 1130, 1144, 1165, 1221, 1234, 1255, 1265, 1272, 1293, 1295, 1335, 1340, 1353, 1376, 1377, 1388, 1394, 1396, 1401, 1405, 1409, 1431, 1478, 1484, 1487, 1492, 1495, 1495, 1496, 1502, 1509, 1512, 1521, 1533, 1552, 1740, 2963, 3006, 3014, 3021, 3024, 3026, 3028, 3030, 3051, 3074, 3076, 3081, 3089, 3090, 3095, 3100, 3107, 3117, 3119, 3128, 3145, 3156, 3634
Zero-point energy: 212.3 kcal/mol
Entropy at 298.15 K (vibrations below 60 cm^-1 counted as 60): 519.0 J/(mol K)
Rotational constants (GHz): 0.796, 0.583, 0.396